Calculated heats of reaction (gas phase, 298.15 K, from a machine-learned potential, ±0.7 kcal/mol):

| reaction | type | heat of reaction (kcal/mol) |
| --- | --- | --- |
| C=CCN(C)C(=O)CC(C)=O + Br → CC(=O)CC(=O)N(C)CCCBr | addition of hydrogen bromide to the C=C bond | -16.5 |
| C=CCN(C)C(=O)CC(C)=O + O → C=CCN(C)C(=O)CC(C)(O)O | hydration of the carbonyl group | -7.6 |
| C=CCN(C)C(=O)CC(C)=O + C → C=CCN(C)C=O + CCC(C)=O | exchange of groups with methane | 6.7 |
| C=CCN(C)C(=O)CC(C)=O + ClCl → C=CCN(C)C(=O)CC(=O)CCl + Cl | chlorination of a saturated carbon | -24.3 |
| CCC(=O)NCN + ClCl → NCNC(=O)CCCl + Cl | chlorination of a saturated carbon | -29.0 |
| CCC(=O)NCN + O → CCC(=O)O + NCN | hydrolysis of the C(=O)-N bond | 5.6 |
| CCC(=O)NCN + ClCl → CC(Cl)C(=O)NCN + Cl | chlorination of a saturated carbon | -30.3 |